## Computed geometry and vibrations of S[C@H]1CC[C@H]1C1CC1, C7H12S (isolated molecules, Å, at the energy minimum)

20
C7H12S
C 0.623 1.499 0.984
H -1.070 1.552 -0.512
H 0.295 0.163 2.671
H 0.474 0.585 -1.766
S 2.105 -0.896 1.669
H 1.057 -1.060 -2.276
H -1.408 -0.788 1.271
H -1.560 1.637 1.185
H -1.327 -1.881 -2.280
H 2.333 -0.871 0.351
C 0.322 -0.484 -1.735
C 0.609 0.102 1.629
C -0.819 1.233 0.498
H 0.795 2.346 1.644
C -1.099 -0.980 -1.733
C -0.606 -0.284 0.731
C -0.265 -1.093 -0.490
H -1.880 -0.234 -1.738
H 1.330 1.541 0.157
H 0.090 -2.089 -0.260

Frequencies (harmonic, cm-1): 86, 155, 159, 253, 264, 293, 337, 447, 479, 597, 728, 742, 797, 838, 861, 897, 918, 932, 941, 955, 991, 1043, 1048, 1078, 1089, 1109, 1149, 1159, 1204, 1206, 1237, 1246, 1255, 1272, 1279, 1313, 1370, 1415, 1472, 1487, 1505, 1522, 2699, 3059, 3070, 3075, 3080, 3120, 3137, 3143, 3147, 3159, 3228, 3240
Zero-point energy: 109.1 kcal/mol
Entropy at 298.15 K (vibrations below 60 cm^-1 counted as 60): 371.9 J/(mol K)
Rotational constants (GHz): 2.560, 1.347, 1.058